Reaction enthalpies from bond strengths (calculated, isolated molecules, 298.15 K, bond dissociation enthalpies in kcal/mol, ±0.5 kcal/mol):

O=NCCc1ccc(F)cc1 + ammonia, N -> NCN=O + Cc1ccc(F)cc1
Broken: C-C in O=NCCc1ccc(F)cc1 48.1, N-H in ammonia, N 107.2
Formed: C-N in NCN=O 60.1, C-H in Cc1ccc(F)cc1 89.6
ΔH = 155.3 - 149.7 = 5.6 kcal/mol